Bonds broken and formed (calculated, isolated molecules, 298.15 K, bond dissociation enthalpies in kJ/mol, ±3 kJ/mol)

CS(=O)(=O)c1cccc(C=CCC(=O)O)c1 + hydrogen fluoride (F) → CS(=O)(=O)c1cccc(C=CCF)c1 + formic acid (O=CO); broken C-C in CS(=O)(=O)c1cccc(C=CCC(=O)O)c1 306.4, F-H in hydrogen fluoride (F) 570.3; formed C-F in CS(=O)(=O)c1cccc(C=CCF)c1 388.2, C-H in formic acid (O=CO) 411.6; ΔH 876.7 - 799.8 = 76.9 kJ/mol

CC(=O)OC1CN(C(=O)O)CCO1 + chloromethane (CCl) → CC(=O)OC1CN(C)CCO1 + O=C(O)Cl; broken N-C in CC(=O)OC1CN(C(=O)O)CCO1 409.8, C-Cl in chloromethane (CCl) 349.7; formed N-C in CC(=O)OC1CN(C)CCO1 332.9, C-Cl in O=C(O)Cl 352.0; ΔH 759.5 - 684.9 = 74.6 kJ/mol

Cc1ccc(NC(=O)Nc2ccncc2)cc1 + chloromethane (CCl) → Cc1ccncc1 + Cc1ccc(NC(=O)NCl)cc1; broken C-N in Cc1ccc(NC(=O)Nc2ccncc2)cc1 438.4, C-Cl in chloromethane (CCl) 349.7; formed C-C in Cc1ccncc1 432.1, N-Cl in Cc1ccc(NC(=O)NCl)cc1 251.9; ΔH 788.1 - 684.0 = 104.1 kJ/mol

CCCC(O)C(O)Br + chlorine (ClCl) → OC(Br)C(O)CCl + chloroethane (CCCl); broken C-C in CCCC(O)C(O)Br 375.7, Cl-Cl in chlorine (ClCl) 242.0; formed C-Cl in OC(Br)C(O)CCl 348.5, C-Cl in chloroethane (CCCl) 354.2; ΔH 617.7 - 702.7 = -85.0 kJ/mol